Geometry and vibrations (calculated, gas phase, Å, at the energy minimum)

CO/C(C[S@](C)=O)=N\CN, C5H12N2O2S

Harmonic vibrations (cm^-1): 20, 52, 98, 119, 149, 170, 194, 213, 229, 240, 311, 338, 364, 383, 431, 478, 560, 670, 696, 748, 827, 859, 904, 908, 960, 982, 1042, 1101, 1108, 1155, 1176, 1185, 1214, 1220, 1246, 1326, 1341, 1394, 1397, 1450, 1452, 1464, 1485, 1487, 1513, 1530, 1674, 1704, 3040, 3042, 3050, 3086, 3089, 3135, 3152, 3156, 3168, 3170, 3506, 3588
Zero-point energy: 477.0 kJ/mol
Entropy at 298.15 K (vibrations below 60 cm^-1 counted as 60): 457.9 J/(mol K)
Rotational constants (GHz): 1.557, 0.772, 0.586

22
CO/C(C[S@](C)=O)=N\CN
N -0.303 -0.977 -0.651
H 0.728 -2.255 0.660
H 1.666 0.436 -1.220
C 1.566 1.460 -1.570
N 0.320 -3.281 -1.091
O 1.289 2.296 0.912
H 1.171 -2.985 -1.551
O -0.702 -0.315 1.491
H -0.295 1.554 2.308
H -2.028 1.083 2.279
H -0.960 -2.658 0.410
C -1.003 0.736 2.412
H -0.391 -3.323 -1.810
S 0.603 2.410 -0.399
C -0.607 -0.056 0.169
C -0.869 1.327 -0.352
H 2.531 1.956 -1.623
C -0.059 -2.308 -0.094
H -1.221 1.253 -1.378
H 1.072 1.486 -2.540
H -0.908 0.288 3.395
H -1.599 1.872 0.241

CO/C(C[S@](C)=O)=N/CN(C)C, C7H16N2O2S

Harmonic vibrations (cm^-1): 22, 55, 81, 91, 105, 124, 189, 196, 210, 242, 244, 253, 267, 291, 318, 339, 404, 410, 436, 460, 546, 556, 678, 694, 753, 825, 861, 902, 955, 978, 1028, 1036, 1076, 1077, 1092, 1111, 1122, 1164, 1185, 1192, 1222, 1225, 1256, 1306, 1333, 1337, 1372, 1418, 1440, 1444, 1453, 1465, 1474, 1476, 1487, 1488, 1494, 1501, 1509, 1512, 1527, 1735, 2959, 2979, 3029, 3049, 3054, 3072, 3077, 3077, 3104, 3114, 3131, 3132, 3143, 3158, 3162, 3168
Zero-point energy: 624.7 kJ/mol
Entropy at 298.15 K (vibrations below 60 cm^-1 counted as 60): 504.0 J/(mol K)
Rotational constants (GHz): 1.023, 0.597, 0.450

28
CO/C(C[S@](C)=O)=N/CN(C)C
N -1.304 -1.878 -0.909
H -0.280 -0.885 -2.391
O 2.031 1.118 0.329
H -0.002 1.716 1.912
C -0.472 -3.065 -0.972
H -1.080 -1.614 1.192
H -0.856 3.225 2.337
C -0.621 -0.699 -1.369
C -0.172 2.755 1.636
H 3.009 -0.706 0.190
H -1.079 -3.937 -0.729
H -1.342 0.118 -1.364
H -0.122 1.914 -1.936
H -2.494 -2.545 0.664
H -0.086 -3.186 -1.983
O -2.094 1.807 0.120
H 1.992 -0.506 1.620
H 0.767 3.303 1.587
C 0.939 0.811 -0.416
N 0.562 -0.383 -0.561
H -2.456 -0.784 0.444
H 1.106 2.845 -1.053
H 3.518 0.418 1.485
C 0.341 2.075 -0.964
H 0.377 -3.025 -0.278
C -1.859 -1.694 0.421
C 2.675 0.004 0.943
S -0.996 2.799 0.045

CO/C(CS)=N/CC(N)=O, C5H10N2O2S

Harmonic vibrations (cm^-1): 33, 41, 54, 110, 126, 198, 212, 238, 269, 278, 299, 307, 451, 480, 545, 552, 597, 696, 698, 746, 813, 879, 908, 990, 992, 1080, 1103, 1114, 1187, 1194, 1228, 1260, 1277, 1329, 1366, 1399, 1460, 1474, 1486, 1493, 1512, 1594, 1735, 1771, 2708, 3028, 3054, 3076, 3097, 3132, 3158, 3172, 3597, 3746
Zero-point energy: 414.7 kJ/mol
Entropy at 298.15 K (vibrations below 60 cm^-1 counted as 60): 455.2 J/(mol K)
Rotational constants (GHz): 1.456, 0.666, 0.490

20
CO/C(CS)=N/CC(N)=O
H -2.097 -0.535 -0.404
N -0.037 -0.036 -0.332
H 0.901 0.238 3.347
H -1.733 0.972 0.434
C -1.772 1.112 -1.669
C -1.438 0.336 -0.405
O -2.912 1.474 -1.889
S -0.424 0.231 3.164
C 2.533 -0.589 -0.209
H -0.008 -1.991 2.313
H -1.463 -1.236 1.644
O 1.662 -0.999 0.843
H 2.521 0.494 -0.310
H 3.519 -0.936 0.078
N -0.727 1.352 -2.488
H 0.182 1.015 -2.228
H -0.883 1.867 -3.334
H 2.227 -1.038 -1.151
C 0.368 -0.655 0.696
C -0.419 -1.075 1.900

CO/C(CS)=N/CS(C)(=O)=O, C5H11NO3S2

Harmonic vibrations (cm^-1): 42, 50, 70, 95, 126, 177, 189, 211, 225, 246, 262, 277, 340, 356, 398, 464, 480, 526, 598, 692, 706, 751, 794, 812, 851, 947, 973, 986, 1004, 1075, 1122, 1167, 1184, 1191, 1223, 1233, 1278, 1297, 1349, 1362, 1373, 1456, 1464, 1474, 1483, 1492, 1504, 1507, 1711, 2706, 3040, 3061, 3065, 3106, 3116, 3142, 3168, 3172, 3176, 3181
Zero-point energy: 445.7 kJ/mol
Entropy at 298.15 K (vibrations below 60 cm^-1 counted as 60): 479.4 J/(mol K)
Rotational constants (GHz): 1.170, 0.553, 0.427

22
CO/C(CS)=N/CS(C)(=O)=O
O -1.974 -2.323 1.837
C 1.404 -1.084 -1.243
O 1.291 1.235 -1.455
H -2.376 0.866 0.439
C -0.035 -0.683 1.254
C 0.943 2.542 -0.994
C -2.721 0.059 1.079
H -2.708 0.346 2.126
H -0.137 2.638 -0.912
O -1.664 -1.673 -0.543
N 0.308 0.439 0.426
H 3.669 -0.528 -0.842
H 0.685 -1.875 -1.049
S 2.973 -1.618 -0.498
H 0.623 -1.554 1.181
S -1.657 -1.329 0.853
H 1.334 3.223 -1.742
H -0.085 -0.378 2.298
H -3.713 -0.275 0.785
H 1.518 -0.976 -2.316
C 0.932 0.217 -0.662
H 1.390 2.731 -0.021

CO/C(CS)=N\C[SiH3], C4H11NOSSi

Harmonic vibrations (cm^-1): 46, 56, 97, 120, 131, 182, 216, 240, 259, 332, 353, 448, 524, 578, 624, 674, 737, 766, 798, 814, 891, 937, 960, 969, 989, 1073, 1116, 1171, 1179, 1218, 1239, 1253, 1268, 1332, 1470, 1474, 1485, 1512, 1521, 1719, 2243, 2256, 2258, 2704, 3032, 3040, 3092, 3094, 3121, 3160, 3166
Zero-point energy: 382.4 kJ/mol
Entropy at 298.15 K (vibrations below 60 cm^-1 counted as 60): 435.8 J/(mol K)
Rotational constants (GHz): 1.945, 0.820, 0.711

19
CO/C(CS)=N\C[SiH3]
N -0.400 -0.749 -1.043
C 0.959 -1.132 -1.390
H -2.656 0.109 -0.553
H 3.044 -2.595 -0.321
H -0.342 2.285 1.487
C -1.961 0.672 0.059
H 1.576 -1.527 1.266
O 0.477 1.098 -0.015
H 1.623 -0.277 -1.540
C -0.574 0.319 -0.381
H 0.839 -3.470 0.063
H 1.212 2.783 0.790
C 0.232 2.374 0.566
S -2.236 0.288 1.818
H -2.180 1.733 -0.042
Si 1.641 -2.235 -0.028
H -0.277 3.034 -0.136
H -1.903 -1.003 1.716
H 0.925 -1.707 -2.316

CO/C(CS)=N/Cc1ccc(N)cc1, C10H14N2OS

Harmonic vibrations (cm^-1): 33, 45, 53, 97, 117, 140, 190, 198, 219, 250, 275, 279, 306, 333, 378, 402, 413, 471, 499, 555, 608, 622, 649, 688, 728, 753, 780, 797, 830, 834, 847, 855, 948, 976, 995, 1008, 1034, 1076, 1093, 1104, 1144, 1185, 1197, 1200, 1225, 1227, 1250, 1276, 1306, 1329, 1349, 1354, 1370, 1464, 1470, 1480, 1490, 1508, 1519, 1558, 1632, 1658, 1675, 1719, 2697, 3017, 3055, 3071, 3090, 3132, 3155, 3162, 3167, 3171, 3181, 3192, 3569, 3672
Zero-point energy: 600.5 kJ/mol
Entropy at 298.15 K (vibrations below 60 cm^-1 counted as 60): 502.2 J/(mol K)
Rotational constants (GHz): 1.059, 0.372, 0.340

28
CO/C(CS)=N/Cc1ccc(N)cc1
H 0.789 -1.077 -1.028
H 0.829 2.526 -2.042
H 0.531 1.821 -4.330
N -0.377 1.433 -4.137
C -1.084 0.506 -0.086
C -0.149 1.477 -0.450
O 1.775 -1.177 2.633
C -1.526 0.131 -2.442
H -2.491 -0.920 -0.850
C -1.323 0.176 1.366
H 3.095 -0.400 3.929
H 0.693 -3.087 1.547
H -0.649 -2.254 0.749
H -2.066 -0.401 -3.214
C 0.394 -2.173 1.037
H 2.308 0.810 2.875
H -1.950 -0.718 1.432
C 2.163 -0.090 3.469
C 0.099 1.770 -1.782
H -0.608 0.703 -4.789
H 1.404 0.107 4.222
N -0.086 0.029 2.128
H -1.883 0.984 1.838
C -0.586 1.097 -2.798
H 0.404 1.993 0.323
C -1.766 -0.155 -1.102
C 0.625 -1.008 1.954
S 1.433 -2.101 -0.453